# Calculated isomers (gas phase, 298.15 K)

## C13H16O (±1 kJ/mol)

isomer: enthalpy above the lowest of these (kJ/mol)
C[C@H]1C[C@@H](c2ccccc2)CCC1=O: 0
C[C@H]1C[C@H](c2ccccc2)CCC1=O: 8

## C7H11NO3 (±0.9 kJ/mol)

CC(=O)CCO/C=C/C(N)=O: 0
CC(=O)CCO/C=C\C(N)=O: 2

## C10H14N8O3S (±4 kJ/mol)

CNc1cc(S(N)(=O)=O)c(N(C)c2nnn[nH]2)cc1C(N)=O: 0
N[C@H]1C[C@@H](OCc2c[nH]nn2)[C@H](NC(=O)Nc2ncno2)S1: 57
CS(=O)(=O)c1ncncc1C(=O)[C@H](NN)[C@H](N)n1cncn1: 125
C[C@H](COc1nnns1)Oc1ncc(NN)c(NN)c1C=O: 280
NNCc1snc2c1COC[C@H]2NC(=O)c1nonc1NN: 326
CON[C@](C)(Oc1nncc(C)n1)N(C)C(=O)c1nnns1: 333